# Computed acidities of O=C(OCCl)c1cc(C(n2ccnc2[N+](=O)[O-])[N+](=O)[O-])ccn1 (gas phase, 298.15 K, from a machine-learned potential, ±3 kJ/mol)

| ion formed | atom | deprotonation enthalpy (kJ/mol) |
| --- | --- | --- |
| O=C(OCCl)c1cc([C-](n2ccnc2[N+](=O)[O-])[N+](=O)[O-])ccn1 | C | 1307.7 |